## Deprotonation enthalpies of C#CCNC(=O)COC (calculated, gas phase, 298.15 K, ±2 kJ/mol)

ion formed: atom | deprotonation enthalpy (kJ/mol)
- C#CC[N-]C(=O)COC: N | 1479
- [C-]#CCNC(=O)COC: C | 1548
- C#CCNC(=O)[CH-]OC: C | 1565